**Bond strengths, calculated (gas phase, 298.15 K, ±0.5 kcal/mol)**

CC(=O)N(C)CCc1ccccc1

bond: radicals formed, bond dissociation enthalpy (kcal/mol)
- C-C: [CH2]N(C)C(C)=O + benzyl radical ([CH2]c1ccccc1), 70.9
- C-C: methyl radical ([CH3]) + CN([C]=O)CCc1ccccc1, 86.5
- C-N: CC(=O)[N]CCc1ccccc1 + methyl radical ([CH3]), 89.2
- C-H: CC(=O)N(C)C[CH]c1ccccc1 + hydrogen atom ([H]), 89.4
- C-N: acetyl radical (C[C]=O) + C[N]CCc1ccccc1, 91.7
- C-N: C[N]C(C)=O + [CH2]Cc1ccccc1, 91.7
- C-H: [CH2]N(CCc1ccccc1)C(C)=O + hydrogen atom ([H]), 92.4
- C-H: CC(=O)N(C)[CH]Cc1ccccc1 + hydrogen atom ([H]), 94.3
- C-H: [CH2]C(=O)N(C)CCc1ccccc1 + hydrogen atom ([H]), 99.1
- C-C: [CH2]CN(C)C(C)=O + phenyl radical ([c]1ccccc1), 105.1
- C-H: CC(=O)N(C)CCc1[c]cccc1 + hydrogen atom ([H]), 112.5
- C-H: CC(=O)N(C)CCc1c[c]ccc1 + hydrogen atom ([H]), 112.6
- C-H: CC(=O)N(C)CCc1cc[c]cc1 + hydrogen atom ([H]), 113.0

CC(=O)N(C)CCl

- C-Cl: [CH2]N(C)C(C)=O + chlorine atom ([Cl]), 78.0
- C-C: methyl radical ([CH3]) + CN([C]=O)CCl, 87.7
- C-N: C[N]C(C)=O + [CH2]Cl, 90.1
- C-N: acetyl radical (C[C]=O) + C[N]CCl, 92.0
- C-N: CC(=O)[N]CCl + methyl radical ([CH3]), 92.3
- C-H: [CH2]N(CCl)C(C)=O + hydrogen atom ([H]), 94.9
- C-H: CC(=O)N(C)[CH]Cl + hydrogen atom ([H]), 96.9
- C-H: [CH2]C(=O)N(C)CCl + hydrogen atom ([H]), 99.1

CC(=O)N(C)CF

- C-C: methyl radical ([CH3]) + CN([C]=O)CF, 87.1
- C-N: acetyl radical (C[C]=O) + C[N]CF, 91.9
- C-N: CC(=O)[N]CF + methyl radical ([CH3]), 92.0
- C-H: [CH2]N(CF)C(C)=O + hydrogen atom ([H]), 95.2
- C-N: C[N]C(C)=O + [CH2]F, 95.7
- C-H: CC(=O)N(C)[CH]F + hydrogen atom ([H]), 98.6
- C-H: [CH2]C(=O)N(C)CF + hydrogen atom ([H]), 99.1
- C-F: [CH2]N(C)C(C)=O + fluorine atom ([F]), 108.5

CC(=O)N(C)CN

- C-N: [CH2]N(C)C(C)=O + amino radical ([NH2]), 80.6
- C-N: C[N]C(C)=O + [CH2]N, 85.5
- C-C: methyl radical ([CH3]) + CN([C]=O)CN, 86.3
- C-N: CC(=O)[N]CN + methyl radical ([CH3]), 88.9
- C-N: acetyl radical (C[C]=O) + C[N]CN, 90.3
- C-H: [CH2]N(CN)C(C)=O + hydrogen atom ([H]), 91.2
- C-H: CC(=O)N(C)[CH]N + hydrogen atom ([H]), 93.6
- C-H: [CH2]C(=O)N(C)CN + hydrogen atom ([H]), 99.0
- N-H: CC(=O)N(C)C[NH] + hydrogen atom ([H]), 101.5

CC(=O)N(C)CN(C)C

- C-N: [CH2]N(C)C(C)=O + C[N]C, 73.6
- C-N: C[N]CN(C)C(C)=O + methyl radical ([CH3]), 79.2
- C-N: C[N]C(C)=O + [CH2]N(C)C, 83.7
- C-C: methyl radical ([CH3]) + CN(C)CN(C)[C]=O, 85.4
- C-N: CC(=O)[N]CN(C)C + methyl radical ([CH3]), 88.4
- C-N: acetyl radical (C[C]=O) + C[N]CN(C)C, 90.4
- C-H: CC(=O)N(C)[CH]N(C)C + hydrogen atom ([H]), 91.2
- C-H: [CH2]N(C)CN(C)C(C)=O + hydrogen atom ([H]), 92.7
- C-H: [CH2]N(CN(C)C)C(C)=O + hydrogen atom ([H]), 92.8
- C-H: [CH2]C(=O)N(C)CN(C)C + hydrogen atom ([H]), 98.6

CC(=O)N(C)C[N+](=O)[O-]

- C-N: [CH2]N(C)C(C)=O + O=[N+][O-], 54.5
- C-C: methyl radical ([CH3]) + CN([C]=O)C[N+](=O)[O-], 88.7
- C-N: C[N]C(C)=O + [CH2][N+](=O)[O-], 91.6
- C-N: CC(=O)[N]C[N+](=O)[O-] + methyl radical ([CH3]), 92.5
- C-H: CC(=O)N(C)[CH][N+](=O)[O-] + hydrogen atom ([H]), 93.1
- C-N: acetyl radical (C[C]=O) + C[N]C[N+](=O)[O-], 94.3
- C-H: [CH2]N(C[N+](=O)[O-])C(C)=O + hydrogen atom ([H]), 95.0
- C-H: [CH2]C(=O)N(C)C[N+](=O)[O-] + hydrogen atom ([H]), 99.0

CC(=O)N(C)C[SiH3]

- C-Si: [CH2]N(C)C(C)=O + [SiH3], 74.8
- C-N: CC(=O)[N]C[SiH3] + methyl radical ([CH3]), 83.7
- C-N: C[N]C(C)=O + [CH2][SiH3], 84.0
- C-C: methyl radical ([CH3]) + CN([C]=O)C[SiH3], 86.2
- C-H: CC(=O)N(C)[CH][SiH3] + hydrogen atom ([H]), 86.4
- C-N: acetyl radical (C[C]=O) + C[N]C[SiH3], 87.1
- C-H: [CH2]N(C[SiH3])C(C)=O + hydrogen atom ([H]), 91.5
- Si-H: CC(=O)N(C)C[SiH2] + hydrogen atom ([H]), 92.2
- C-H: [CH2]C(=O)N(C)C[SiH3] + hydrogen atom ([H]), 98.9

CC(=O)N(C)Cc1ccc(C#N)cc1

- C-N: C[N]C(C)=O + [CH2]c1ccc(C#N)cc1, 77.2
- C-H: CC(=O)N(C)[CH]c1ccc(C#N)cc1 + hydrogen atom ([H]), 84.3
- C-C: methyl radical ([CH3]) + CN([C]=O)Cc1ccc(C#N)cc1, 86.8
- C-N: CC(=O)[N]Cc1ccc(C#N)cc1 + methyl radical ([CH3]), 90.1
- C-N: acetyl radical (C[C]=O) + C[N]Cc1ccc(C#N)cc1, 90.9
- C-H: [CH2]N(Cc1ccc(C#N)cc1)C(C)=O + hydrogen atom ([H]), 92.5
- C-C: [CH2]N(C)C(C)=O + N#Cc1cc[c]cc1, 95.6
- C-H: [CH2]C(=O)N(C)Cc1ccc(C#N)cc1 + hydrogen atom ([H]), 99.0
- C-H: CC(=O)N(C)Cc1[c]cc(C#N)cc1 + hydrogen atom ([H]), 113.0
- C-H: CC(=O)N(C)Cc1c[c]c(C#N)cc1 + hydrogen atom ([H]), 114.3
- C-C: CC(=O)N(C)Cc1cc[c]cc1 + [C]#N, 134.0